**Acidities, computed (isolated molecules, 298.15 K, ±2 kJ/mol)**

NCCC1CO1

ion formed: atom | deprotonation enthalpy (kJ/mol)
[NH-]CCC1CO1: N | 1640

NCc1nccc(CO)n1

NCc1nccc(C[O-])n1: O | 1516

COOC(C)CCC(N)=O

COOC(C)CCC([NH-])=O: N | 1484
COOC(C)C[CH-]C(N)=O: C | 1545

C#CCC(=C)C=Cc1ccco1

[C-]#CCC(=C)C=Cc1ccco1: C | 1574

NS(=O)(=O)c1cc([N+](=O)[O-])cc([N+](=O)[O-])c1

[NH-]S(=O)(=O)c1cc([N+](=O)[O-])cc([N+](=O)[O-])c1: N | 1356